## Isomers (computed, isolated molecules, 298.15 K)

### C5H8N2O4 (±0.5 kcal/mol)

| isomer | enthalpy above the lowest of these (kcal/mol) |
| --- | --- |
| N=C(C[C@H]1CO1)OC[N+](=O)[O-] | 117.3 |
| O=CN(C[C@H]1CO1)C[N+](=O)[O-] | 109.4 |
| COC(=O)C/N=C/C[N+](=O)[O-] | 95.4 |
| C/N=C(/COC(C)=O)[N+](=O)[O-] | 92.9 |
| C=CCOC(=O)NC[N+](=O)[O-] | 83.9 |
| CC(=O)CN(C=O)C[N+](=O)[O-] | 80.9 |
| NC(=O)[C@H](CC=O)C[N+](=O)[O-] | 71.1 |
| CC(=O)O[C@H](CC(N)=O)N=O | 50.3 |
| NC(=O)C[C@H](CC(=O)O)N=O | 44.0 |
| NC(=O)COC(=O)NCC=O | 3.1 |
| NC(=O)CNC(=O)OCC=O | 2.9 |
| O=CCNC(=O)NCC(=O)O | 0.0 |

### C13H18 (±0.2 kcal/mol)

| isomer | enthalpy above the lowest of these (kcal/mol) |
| --- | --- |
| C/C(=C\C(C)C)c1ccc(C)cc1 | 0.3 |
| C/C(=C/C(C)C)c1ccc(C)cc1 | 0.0 |

### C8H10 (±0.18 kcal/mol)

| isomer | enthalpy above the lowest of these (kcal/mol) |
| --- | --- |
| C#CC/C=C\C(=C)C | 4.0 |
| C#CC/C=C/C(=C)C | 0.0 |